# Geometry and vibrations of C=C[C@H](Br)COC(C)=O, C6H9BrO2 (computed, isolated molecules, Å, at the energy minimum)

Frequencies (harmonic, cm-1): 36, 55, 76, 90, 104, 194, 237, 268, 295, 327, 445, 488, 609, 610, 662, 786, 851, 888, 949, 995, 1006, 1012, 1073, 1074, 1122, 1169, 1230, 1267, 1301, 1321, 1353, 1400, 1418, 1465, 1481, 1488, 1491, 1689, 1800, 3066, 3091, 3140, 3142, 3148, 3158, 3167, 3184, 3244
Zero-point energy: 374 kJ/mol
Entropy at 298.15 K (vibrations below 60 cm^-1 counted as 60): 438.6 J/(mol K)
Rotational constants (GHz): 2.068, 0.562, 0.491

18
C6H9BrO2
C 1.30 0.89 -2.01
C 1.67 0.07 -1.02
C 1.45 0.40 0.41
Br 3.19 0.58 1.31
C 0.70 -0.67 1.18
O -0.55 -0.97 0.55
C -1.53 -0.06 0.75
C -2.78 -0.46 0.04
O -1.38 0.94 1.40
H 1.45 0.62 -3.04
H 0.84 1.84 -1.80
H 2.13 -0.88 -1.23
H 0.97 1.37 0.53
H 1.26 -1.61 1.16
H 0.54 -0.35 2.21
H -3.57 0.25 0.26
H -3.08 -1.46 0.35
H -2.60 -0.50 -1.03